## Bond strengths (computed, gas phase, 298.15 K, from a machine-learned potential, ±0.02 eV)

### CC(C)C1CCCCC1S

bond: radicals formed; bond dissociation enthalpy (eV)
C-H: [CH2]C(C)C1CCCCC1S + hydrogen atom, [H]; 4.379
C-H: CC(C)C1C[CH]CCC1S + hydrogen atom, [H]; 4.298
C-H: CC(C)C1CC[CH]CC1S + hydrogen atom, [H]; 4.293
C-H: CC(C)C1[CH]CCCC1S + hydrogen atom, [H]; 4.264
C-H: CC(C)C1CCC[CH]C1S + hydrogen atom, [H]; 4.249
C-H: C[C](C)C1CCCCC1S + hydrogen atom, [H]; 4.132
C-H: CC(C)[C]1CCCCC1S + hydrogen atom, [H]; 4.124
C-H: CC(C)C1CCCC[C]1S + hydrogen atom, [H]; 4.028
S-H: CC(C)C1CCCCC1[S] + hydrogen atom, [H]; 3.771
C-C: methyl radical, [CH3] + C[CH]C1CCCCC1S; 3.764
C-C: isopropyl radical, C[CH]C + SC1[CH]CCCC1; 3.665
C-S: CC(C)C1[CH]CCCC1 + sulfanyl radical, [SH]; 3.212

### CC(C)C1CCCCC1S(C)(=O)=O

C-H: [CH2]S(=O)(=O)C1CCCCC1C(C)C + hydrogen atom, [H]; 4.508
C-H: [CH2]C(C)C1CCCCC1S(C)(=O)=O + hydrogen atom, [H]; 4.377
C-H: CC(C)C1C[CH]CCC1S(C)(=O)=O + hydrogen atom, [H]; 4.306
C-H: CC(C)C1CC[CH]CC1S(C)(=O)=O + hydrogen atom, [H]; 4.298
C-H: CC(C)C1[CH]CCCC1S(C)(=O)=O + hydrogen atom, [H]; 4.273
C-H: CC(C)C1CCC[CH]C1S(C)(=O)=O + hydrogen atom, [H]; 4.259
C-H: CC(C)C1CCCC[C]1S(C)(=O)=O + hydrogen atom, [H]; 4.241
C-H: CC(C)[C]1CCCCC1S(C)(=O)=O + hydrogen atom, [H]; 4.073
C-H: C[C](C)C1CCCCC1S(C)(=O)=O + hydrogen atom, [H]; 4.071
C-C: methyl radical, [CH3] + C[CH]C1CCCCC1S(C)(=O)=O; 3.743
C-C: isopropyl radical, C[CH]C + CS(=O)(=O)C1[CH]CCCC1; 3.649
C-S: CC(C)C1[CH]CCCC1 + C[S](=O)=O; 3.038
C-S: CC(C)C1CCCCC1[S](=O)=O + methyl radical, [CH3]; 2.976